Computed acidities of CC(=O)NCOC(=O)OCS(C)=O (gas phase, 298.15 K, ±0.6 kcal/mol):

ion formed: atom, deprotonation enthalpy (kcal/mol)
CC(=O)[N-]COC(=O)OCS(C)=O: N, 343.4
[CH2-]S(=O)COC(=O)OCNC(C)=O: C, 353.0
[CH2-]C(=O)NCOC(=O)OCS(C)=O: C, 359.1
CC(=O)NCOC(=O)O[CH-]S(C)=O: C, 365.8